Computed vibrations (gas phase, harmonic):

**CC#C[C@H](O)/C=C/C(=O)COC, C9H12O3**

Harmonic vibrations (cm^-1): 19, 22, 41, 57, 92, 110, 121, 143, 170, 189, 251, 262, 286, 338, 367, 387, 429, 498, 542, 547, 604, 685, 742, 864, 914, 966, 1004, 1025, 1030, 1055, 1058, 1064, 1138, 1176, 1187, 1192, 1230, 1252, 1295, 1307, 1326, 1360, 1370, 1419, 1420, 1470, 1488, 1491, 1492, 1504, 1514, 1684, 1754, 2317, 3002, 3027, 3051, 3056, 3062, 3091, 3127, 3128, 3147, 3174, 3200, 3821
Zero-point energy: 509.3 kJ/mol
Entropy at 298.15 K (vibrations below 60 cm^-1 counted as 60): 508.1 J/(mol K)
Rotational constants (GHz): 1.083, 0.525, 0.379

**CC#C[C@H](O)/C=C\C(=O)COC, C9H12O3**

Harmonic vibrations (cm^-1): 18, 30, 40, 77, 88, 133, 149, 160, 205, 216, 259, 310, 318, 348, 393, 426, 504, 525, 562, 634, 668, 700, 751, 812, 886, 947, 962, 1001, 1031, 1055, 1058, 1090, 1141, 1166, 1189, 1211, 1232, 1241, 1308, 1313, 1351, 1371, 1419, 1434, 1471, 1485, 1488, 1491, 1492, 1506, 1515, 1664, 1736, 2310, 3000, 3026, 3047, 3062, 3080, 3089, 3118, 3126, 3148, 3166, 3191, 3667
Zero-point energy: 512.1 kJ/mol
Entropy at 298.15 K (vibrations below 60 cm^-1 counted as 60): 491.4 J/(mol K)
Rotational constants (GHz): 1.050, 0.745, 0.539

**CCc1cc(Br)cc(NC(C)=O)c1, C10H12BrNO**

Harmonic vibrations (cm^-1): 24, 29, 35, 70, 114, 128, 173, 175, 226, 254, 263, 301, 335, 376, 448, 514, 520, 544, 560, 604, 643, 706, 711, 794, 824, 855, 878, 928, 936, 983, 1009, 1010, 1042, 1057, 1088, 1093, 1139, 1186, 1254, 1270, 1286, 1312, 1344, 1362, 1406, 1413, 1451, 1479, 1487, 1496, 1500, 1504, 1515, 1570, 1631, 1649, 1762, 3038, 3049, 3057, 3091, 3120, 3121, 3136, 3158, 3187, 3199, 3241, 3641
Zero-point energy: 528.2 kJ/mol
Entropy at 298.15 K (vibrations below 60 cm^-1 counted as 60): 499.4 J/(mol K)
Rotational constants (GHz): 0.729, 0.316, 0.226